Computed conformers (isolated molecules, atoms numbered as in the SMILES, hydrogens last, ±0.4 kJ/mol)

C[C@@H](N=[N+]=[N-])Oc1ccccc1:

conformer: shape, relative energy (kJ/mol)
1: C1-C2-N3-N4 64°; C1-C2-O6-C7 165°; C2-O6-C7-C8 -173°, 0.0
2: C1-C2-N3-N4 -154°; C1-C2-O6-C7 176°; C2-O6-C7-C8 108°, 7.3
3: C1-C2-N3-N4 -122°; C1-C2-O6-C7 171°; C2-O6-C7-C8 -9°, 7.9
4: C1-C2-N3-N4 176°; C1-C2-O6-C7 88°; C2-O6-C7-C8 -9°, 9.6
5: C1-C2-N3-N4 -177°; C1-C2-O6-C7 -49°; C2-O6-C7-C8 146°, 10.7

C[C@@H](N=[N+]=[N-])[Si](C)(C)C:

1: C1-C2-N3-N4 46°; C1-C2-Si6-C7 57°, 0.0
2: C1-C2-N3-N4 -64°; C1-C2-Si6-C7 178°, 0.4

C[C@@H](S)N=[N+]=[N-]:

1: C1-C2-S3-H11 55°; C1-C2-N4-N5 178°, 0.0
2: C1-C2-S3-H11 -176°; C1-C2-N4-N5 -61°, 0.2
3: C1-C2-S3-H11 46°; C1-C2-N4-N5 -67°, 2.8
4: C1-C2-S3-H11 -79°; C1-C2-N4-N5 170°, 7.9
5: C1-C2-S3-H11 -35°; C1-C2-N4-N5 -58°, 8.2

CCCCN=[N+]=[N-]:

1: C1-C2-C3-C4 -180°; C2-C3-C4-N5 62°; C3-C4-N5-N6 62°, 0.0
2: C1-C2-C3-C4 180°; C2-C3-C4-N5 -179°; C3-C4-N5-N6 -67°, 0.3
3: C1-C2-C3-C4 -180°; C2-C3-C4-N5 -64°; C3-C4-N5-N6 178°, 0.4
4: C1-C2-C3-C4 -180°; C2-C3-C4-N5 -180°; C3-C4-N5-N6 -179°, 1.4
5: C1-C2-C3-C4 -62°; C2-C3-C4-N5 -60°; C3-C4-N5-N6 179°, 2.0

CN(C)CCN=[N+]=[N-]:

1: C1-N2-C4-C5 164°; N2-C4-C5-N6 -63°; C4-C5-N6-N7 80°, 0.0
2: C1-N2-C4-C5 62°; N2-C4-C5-N6 50°; C4-C5-N6-N7 39°, 3.7
3: C1-N2-C4-C5 75°; N2-C4-C5-N6 176°; C4-C5-N6-N7 76°, 5.1
4: C1-N2-C4-C5 168°; N2-C4-C5-N6 -176°; C4-C5-N6-N7 71°, 5.2
5: C1-N2-C4-C5 -72°; N2-C4-C5-N6 -176°; C4-C5-N6-N7 179°, 5.7

COC[C@@H](C)N=[N+]=[N-]:

1: C1-O2-C3-C4 175°; O2-C3-C4-C5 176°; C3-C4-N6-N7 78°, 0.0
2: C1-O2-C3-C4 -174°; O2-C3-C4-C5 -58°; C3-C4-N6-N7 -78°, 1.6
3: C1-O2-C3-C4 178°; O2-C3-C4-C5 61°; C3-C4-N6-N7 176°, 2.4
4: C1-O2-C3-C4 180°; O2-C3-C4-C5 61°; C3-C4-N6-N7 -74°, 3.6
5: C1-O2-C3-C4 -180°; O2-C3-C4-C5 64°; C3-C4-N6-N7 74°, 3.6